Calculated positions (Å), relaxed molecules. Atoms in the order of the SMILES, hydrogens last

**C=C/C(C)=N/O**

Positions:
C1 -2.086 -0.614 -0.142
C2 -1.099 0.039 -0.763
C3 0.254 0.217 -0.240
C4 0.671 -0.285 1.105
N5 1.048 0.827 -1.049
O6 2.335 0.944 -0.511
H7 -3.056 -0.707 -0.606
H8 -1.958 -1.073 0.827
H9 -1.265 0.476 -1.739
H10 1.357 0.417 1.568
H11 1.193 -1.236 1.002
H12 -0.189 -0.431 1.751
H13 2.796 1.425 -1.201

Bonds of each atom but hydrogen, with their lengths:
C1: C2 1.336, H7 1.079, H8 1.080
C2: C1 1.336, C3 1.461, H9 1.082
C3: C2 1.461, C4 1.495, N5 1.287
C4: C3 1.495, H10 1.085, H11 1.090, H12 1.085
N5: C3 1.287, O6 1.400
O6: N5 1.400, H13 0.959

Angles: C1–C2–C3 125°, C2–C3–C4 123°, C2–C3–N5 114°, C4–C3–N5 124°, C3–N5–O6 111°

C3=N5 E: C2 and O6 on opposite sides

**O=C(CC(F)F)C(=O)C[N+](=O)[O-]**

Positions:
O1 -1.016 0.352 0.912
C2 -0.140 0.371 0.079
C3 -0.283 0.929 -1.306
C4 -1.538 1.744 -1.459
F5 -1.414 2.901 -0.760
F6 -1.696 2.077 -2.765
C7 1.231 -0.196 0.453
O8 2.234 0.152 -0.114
C9 1.243 -1.151 1.629
N10 0.353 -2.308 1.320
O11 0.004 -3.014 2.242
O12 0.066 -2.472 0.140
H13 0.589 1.531 -1.561
H14 -0.305 0.085 -2.001
H15 -2.439 1.239 -1.119
H16 2.243 -1.550 1.772
H17 0.869 -0.695 2.540

Bonds of each atom but hydrogen, with their lengths:
O1: C2 1.209
C2: O1 1.209, C3 1.500, C7 1.530
C3: C2 1.500, C4 1.504, H13 1.090, H14 1.094
C4: C3 1.504, F5 1.357, F6 1.357, H15 1.087
F5: C4 1.357
F6: C4 1.357
C7: C2 1.530, O8 1.204, C9 1.515
O8: C7 1.204
C9: C7 1.515, N10 1.492, H16 1.086, H17 1.085
N10: C9 1.492, O11 1.213, O12 1.225
O11: N10 1.213
O12: N10 1.225

Angles: O1–C2–C3 125°, O1–C2–C7 118°, C3–C2–C7 117°, C2–C3–C4 112°, C3–C4–F5 109°, C3–C4–F6 109°, F5–C4–F6 107°, C2–C7–O8 122°, C2–C7–C9 115°, O8–C7–C9 123°, C7–C9–N10 109°, C9–N10–O11 118°, C9–N10–O12 116°, O11–N10–O12 126°

**FC(F)(F)[C@H]1N[C@@H]1[C@H]1CO1**

Positions:
F1 -0.131 -2.408 -1.410
C2 -0.949 -1.992 -0.431
F3 -0.678 -2.714 0.654
F4 -2.197 -2.283 -0.810
C5 -0.773 -0.524 -0.206
N6 -1.312 -0.010 1.050
C7 0.142 -0.030 0.837
C8 0.860 1.256 0.618
C9 1.551 1.541 -0.637
O10 0.274 2.123 -0.352
H11 -0.895 0.071 -1.101
H12 -1.661 0.928 0.878
H13 0.655 -0.752 1.457
H14 1.195 1.762 1.517
H15 1.544 0.790 -1.417
H16 2.376 2.242 -0.648

Bonds of each atom but hydrogen, with their lengths:
F1: C2 1.342
C2: F1 1.342, F3 1.331, F4 1.336, C5 1.496
F3: C2 1.331
F4: C2 1.336
C5: C2 1.496, N6 1.460, C7 1.473, H11 1.082
N6: C5 1.460, C7 1.470, H12 1.015
C7: C5 1.473, N6 1.470, C8 1.489, H13 1.081
C8: C7 1.489, C9 1.461, O10 1.427, H14 1.085
C9: C8 1.461, O10 1.432, H15 1.083, H16 1.083
O10: C8 1.427, C9 1.432

Angles: F1–C2–F3 108°, F1–C2–F4 107°, F1–C2–C5 110°, F3–C2–F4 108°, F3–C2–C5 113°, F4–C2–C5 111°, C2–C5–N6 116°, C2–C5–C7 121°, N6–C5–C7 60°, C5–N6–C7 60°, C5–C7–N6 60°, C5–C7–C8 119°, N6–C7–C8 119°, C7–C8–C9 122°, C7–C8–O10 115°, C9–C8–O10 59°, C8–C9–O10 59°, C8–O10–C9 61°

**CC(C)[C@H]1C[C@H]1/C=C\S(C)(=O)=O**

Positions:
C1 -0.416 0.998 3.192
C2 -0.504 0.754 1.690
C3 0.029 1.949 0.908
C4 0.249 -0.503 1.330
C5 -0.410 -1.838 1.384
C6 -0.013 -1.266 0.038
C7 -1.069 -0.814 -0.873
C8 -0.985 -0.662 -2.200
S9 0.463 -0.955 -3.151
C10 1.514 0.401 -2.723
O11 1.113 -2.154 -2.706
O12 0.090 -0.807 -4.527
H13 0.623 1.147 3.491
H14 -0.808 0.148 3.750
H15 -0.976 1.887 3.479
H16 -1.558 0.613 1.432
H17 -0.507 2.861 1.169
H18 -0.070 1.792 -0.166
H19 1.085 2.108 1.132
H20 1.296 -0.479 1.609
H21 -1.469 -1.852 1.607
H22 0.144 -2.694 1.739
H23 0.849 -1.713 -0.432
H24 -2.025 -0.569 -0.421
H25 -1.818 -0.317 -2.797
H26 1.712 0.372 -1.654
H27 2.433 0.261 -3.288
H28 1.027 1.330 -3.008

Bonds of each atom but hydrogen, with their lengths:
C1: C2 1.524, H13 1.091, H14 1.090, H15 1.089
C2: C1 1.524, C3 1.524, C4 1.509, H16 1.094
C3: C2 1.524, H17 1.090, H18 1.090, H19 1.091
C4: C2 1.509, C5 1.490, C6 1.523, H20 1.084
C5: C4 1.490, C6 1.515, H21 1.082, H22 1.080
C6: C4 1.523, C5 1.515, C7 1.466, H23 1.079
C7: C6 1.466, C8 1.338, H24 1.085
C8: C7 1.338, S9 1.757, H25 1.081
S9: C8 1.757, C10 1.768, O11 1.435, O12 1.433
C10: S9 1.768, H26 1.088, H27 1.088, H28 1.087
O11: S9 1.435
O12: S9 1.433

Angles: C1–C2–C3 111°, C1–C2–C4 110°, C3–C2–C4 111°, C2–C4–C5 121°, C2–C4–C6 122°, C5–C4–C6 60°, C4–C5–C6 61°, C4–C6–C5 59°, C4–C6–C7 120°, C5–C6–C7 119°, C6–C7–C8 127°, C7–C8–S9 125°, C8–S9–C10 103°, C8–S9–O11 110°, C8–S9–O12 107°, C10–S9–O11 107°, C10–S9–O12 108°, O11–S9–O12 120°

C7=C8 Z: C6 and S9 on the same side

**NC(=O)[C@H](Cl)CCc1ccco1**

Positions:
N1 3.652 0.846 -0.493
C2 2.663 0.101 0.040
O3 2.850 -0.804 0.831
C4 1.224 0.440 -0.333
Cl5 1.090 1.627 -1.677
C6 0.477 0.940 0.894
C7 -1.023 1.124 0.658
C8 -1.685 -0.126 0.211
C9 -2.291 -0.503 -0.944
C10 -2.693 -1.868 -0.765
C11 -2.294 -2.213 0.480
O12 -1.676 -1.167 1.093
H13 4.596 0.607 -0.254
H14 3.464 1.536 -1.195
H15 0.767 -0.474 -0.708
H16 0.641 0.196 1.674
H17 0.920 1.880 1.225
H18 -1.194 1.888 -0.100
H19 -1.480 1.473 1.585
H20 -2.434 0.117 -1.811
H21 -3.206 -2.500 -1.468
H22 -2.368 -3.117 1.056

Bonds of each atom but hydrogen, with their lengths:
N1: C2 1.348, H13 1.003, H14 1.002
C2: N1 1.348, O3 1.216, C4 1.525
O3: C2 1.216
C4: C2 1.525, Cl5 1.798, C6 1.521, H15 1.089
Cl5: C4 1.798
C6: C4 1.521, C7 1.530, H16 1.090, H17 1.091
C7: C6 1.530, C8 1.483, H18 1.090, H19 1.091
C8: C7 1.483, C9 1.358, O12 1.364
C9: C8 1.358, C10 1.434, H20 1.075
C10: C9 1.434, C11 1.352, H21 1.076
C11: C10 1.352, O12 1.361, H22 1.074
O12: C8 1.364, C11 1.361

Angles: N1–C2–O3 124°, N1–C2–C4 118°, O3–C2–C4 118°, C2–C4–Cl5 114°, C2–C4–C6 110°, Cl5–C4–C6 110°, C4–C6–C7 113°, C6–C7–C8 113°, C7–C8–C9 134°, C7–C8–O12 116°, C9–C8–O12 110°, C8–C9–C10 106°, C9–C10–C11 106°, C10–C11–O12 111°, C8–O12–C11 107°

C4 [C@H]: H15, Cl5, C6 anticlockwise seen from C2

**C1=C[C@H](c2ccco2)OOC1**

Positions:
C1 1.553 1.830 -0.434
C2 1.623 0.539 -0.121
C3 0.654 -0.046 0.868
C4 -0.306 -1.018 0.259
C5 -1.655 -1.113 0.259
C6 -1.966 -2.289 -0.502
C7 -0.781 -2.808 -0.898
O8 0.253 -2.043 -0.444
O9 -0.031 0.975 1.572
O10 -0.621 1.856 0.576
C11 0.438 2.669 0.104
H12 2.273 2.291 -1.096
H13 2.373 -0.117 -0.539
H14 1.217 -0.543 1.664
H15 -2.333 -0.426 0.730
H16 -2.939 -2.688 -0.722
H17 -0.505 -3.671 -1.475
H18 0.777 3.349 0.890
H19 -0.025 3.256 -0.691

Bonds of each atom but hydrogen, with their lengths:
C1: C2 1.330, C11 1.496, H12 1.081
C2: C1 1.330, C3 1.503, H13 1.081
C3: C2 1.503, C4 1.496, O9 1.417, H14 1.094
C4: C3 1.496, C5 1.352, O8 1.363
C5: C4 1.352, C6 1.435, H15 1.074
C6: C5 1.435, C7 1.353, H16 1.074
C7: C6 1.353, O8 1.364, H17 1.074
O8: C4 1.363, C7 1.364
O9: C3 1.417, O10 1.455
O10: O9 1.455, C11 1.416
C11: C1 1.496, O10 1.416, H18 1.093, H19 1.091

Angles: C2–C1–C11 120°, C1–C2–C3 120°, C2–C3–C4 114°, C2–C3–O9 111°, C4–C3–O9 111°, C3–C4–C5 133°, C3–C4–O8 116°, C5–C4–O8 111°, C4–C5–C6 106°, C5–C6–C7 106°, C6–C7–O8 111°, C4–O8–C7 106°, C3–O9–O10 107°, O9–O10–C11 106°, C1–C11–O10 111°

C3 [C@H]: H14, C4, O9 anticlockwise seen from C2

**O=C(/C=C\Cl)CC(F)F**

Positions:
O1 0.200 1.513 -1.238
C2 -0.158 0.743 -0.368
C3 -1.235 1.181 0.550
C4 -1.957 0.501 1.445
Cl5 -1.840 -1.172 1.816
C6 0.479 -0.620 -0.232
C7 1.735 -0.728 -1.056
F8 2.721 0.008 -0.484
F9 2.153 -2.023 -1.054
H10 -1.483 2.228 0.435
H11 -2.727 0.993 2.019
H12 0.721 -0.837 0.808
H13 -0.230 -1.382 -0.557
H14 1.623 -0.402 -2.085

Bonds of each atom but hydrogen, with their lengths:
O1: C2 1.216
C2: O1 1.216, C3 1.481, C6 1.511
C3: C2 1.481, C4 1.336, H10 1.082
C4: C3 1.336, Cl5 1.718, H11 1.079
Cl5: C4 1.718
C6: C2 1.511, C7 1.506, H12 1.090, H13 1.090
C7: C6 1.506, F8 1.357, F9 1.361, H14 1.085
F8: C7 1.357
F9: C7 1.361

Angles: O1–C2–C3 118°, O1–C2–C6 121°, C3–C2–C6 121°, C2–C3–C4 131°, C3–C4–Cl5 127°, C2–C6–C7 112°, C6–C7–F8 110°, C6–C7–F9 109°, F8–C7–F9 107°

C3=C4 Z: C2 and Cl5 on the same side

**N#CC[C@H](Cc1ccc(C(F)(F)F)cc1)C(=O)O**

Positions:
N1 -1.381 3.105 -2.479
C2 -1.626 2.560 -1.489
C3 -1.879 1.867 -0.227
C4 -0.773 2.152 0.790
C5 0.634 1.765 0.289
C6 0.753 0.313 -0.088
C7 1.017 -0.655 0.881
C8 1.096 -1.999 0.544
C9 0.916 -2.387 -0.778
C10 0.964 -3.837 -1.155
F11 -0.265 -4.369 -1.222
F12 1.655 -4.563 -0.271
F13 1.529 -4.021 -2.353
C14 0.658 -1.435 -1.759
C15 0.579 -0.094 -1.412
C16 -1.120 1.452 2.084
O17 -2.074 0.741 2.257
O18 -0.227 1.727 3.055
H19 -2.844 2.180 0.167
H20 -1.944 0.797 -0.422
H21 -0.751 3.221 1.012
H22 1.352 2.010 1.068
H23 0.860 2.388 -0.576
H24 1.175 -0.351 1.908
H25 1.309 -2.740 1.299
H26 0.532 -1.740 -2.788
H27 0.388 0.647 -2.179
H28 -0.533 1.265 3.845

Bonds of each atom but hydrogen, with their lengths:
N1: C2 1.156
C2: N1 1.156, C3 1.462
C3: C2 1.462, C4 1.529, H19 1.088, H20 1.090
C4: C3 1.529, C5 1.543, C16 1.512, H21 1.092
C5: C4 1.543, C6 1.505, H22 1.087, H23 1.090
C6: C5 1.505, C7 1.395, C15 1.396
C7: C6 1.395, C8 1.388, H24 1.083
C8: C7 1.388, C9 1.389, H25 1.079
C9: C8 1.389, C10 1.499, C14 1.391
C10: C9 1.499, F11 1.341, F12 1.336, F13 1.337
F11: C10 1.341
F12: C10 1.336
F13: C10 1.337
C14: C9 1.391, C15 1.387, H26 1.081
C15: C6 1.396, C14 1.387, H27 1.083
C16: C4 1.512, O17 1.202, O18 1.348
O17: C16 1.202
O18: C16 1.348, H28 0.965

Angles: N1–C2–C3 178°, C2–C3–C4 111°, C3–C4–C5 113°, C3–C4–C16 108°, C5–C4–C16 112°, C4–C5–C6 113°, C5–C6–C7 121°, C5–C6–C15 121°, C7–C6–C15 119°, C6–C7–C8 121°, C7–C8–C9 120°, C8–C9–C10 120°, C8–C9–C14 120°, C10–C9–C14 119°, C9–C10–F11 112°, C9–C10–F12 112°, C9–C10–F13 112°, F11–C10–F12 107°, F11–C10–F13 107°, F12–C10–F13 107°, C9–C14–C15 120°, C6–C15–C14 121°, C4–C16–O17 125°, C4–C16–O18 112°, O17–C16–O18 123°

C4 [C@H]: H21, C5, C16 anticlockwise seen from C3